Electron affinities of radicals (calculated, isolated molecules, 298.15 K, from a machine-learned potential, ±1.9 kJ/mol)

| radical | anion | electron affinity (kJ/mol) |
| --- | --- | --- |
| CSCC([NH])CC=O | CSCC([NH-])CC=O | 132 |
| CSCC(N)[CH]C=O | CSCC(N)[CH-]C=O | 209 |
| O=C(OCO)[C](O)S | O=C(OCO)[C-](O)S | 194 |
| O=C(OCO)C(O)[S] | O=C(OCO)C(O)[S-] | 283 |
| [NH]C1CCNC(=O)C1 | [NH-]C1CCNC(=O)C1 | 125 |
| NC1CC[N]C(=O)C1 | NC1CC[N-]C(=O)C1 | 239 |
| NC1[CH]C(=O)NCC1 | NC1[CH-]C(=O)NCC1 | 155 |
| C=C([O])COC | C=C([O-])COC | 184 |
| C=Cc1cc([O])on1 | C=Cc1cc([O-])on1 | 268 |
| CC(C)(C)C(Br)C[O] | CC(C)(C)C(Br)C[O-] | 235 |
| [O]CC=CCC(F)(F)F | [O-]CC=CCC(F)(F)F | 231 |